# Proton affinities of CC(=O)Oc1cccnc1[N+](=O)[O-], computed (gas phase, 298.15 K, ±0.6 kcal/mol)

| ion formed | atom | proton affinity (kcal/mol) |
| --- | --- | --- |
| CC(=O)Oc1ccc[nH+]c1[N+](=O)[O-] | N | 210.4 |
| CC(=[OH+])Oc1cccnc1[N+](=O)[O-] | O | 192.0 |